## Bond strengths (computed, gas phase, 298.15 K, ±0.02 eV)

### CSC=NCS

{"bond": "C-S", "radicals_formed": "methyl radical, [CH3] + [S]C=NCS", "bond_dissociation_enthalpy_ev": 3.035}
{"bond": "C-S", "radicals_formed": "C[S] + [CH]=NCS", "bond_dissociation_enthalpy_ev": 3.397}
{"bond": "C-N", "radicals_formed": "CSC=[N] + [CH2]S", "bond_dissociation_enthalpy_ev": 3.012}
{"bond": "C-S", "radicals_formed": "[CH2]N=CSC + sulfanyl radical, [SH]", "bond_dissociation_enthalpy_ev": 2.668}
{"bond": "C-H", "radicals_formed": "[CH2]SC=NCS + hydrogen atom, [H]", "bond_dissociation_enthalpy_ev": 4.141}
{"bond": "C-H", "radicals_formed": "CS[C]=NCS + hydrogen atom, [H]", "bond_dissociation_enthalpy_ev": 4.185}
{"bond": "C-H", "radicals_formed": "CSC=N[CH]S + hydrogen atom, [H]", "bond_dissociation_enthalpy_ev": 3.556}
{"bond": "S-H", "radicals_formed": "CSC=NC[S] + hydrogen atom, [H]", "bond_dissociation_enthalpy_ev": 3.788}

### CSCN=CC(N)=O

{"bond": "C-S", "radicals_formed": "methyl radical, [CH3] + NC(=O)C=NC[S]", "bond_dissociation_enthalpy_ev": 3.226}
{"bond": "C-S", "radicals_formed": "C[S] + [CH2]N=CC(N)=O", "bond_dissociation_enthalpy_ev": 2.569}
{"bond": "C-N", "radicals_formed": "[CH2]SC + [N]=CC(N)=O", "bond_dissociation_enthalpy_ev": 3.027}
{"bond": "C-C", "radicals_formed": "[CH]=NCSC + N[C]=O", "bond_dissociation_enthalpy_ev": 3.874}
{"bond": "C-N", "radicals_formed": "CSCN=C[C]=O + amino radical, [NH2]", "bond_dissociation_enthalpy_ev": 4.514}
{"bond": "C-H", "radicals_formed": "[CH2]SCN=CC(N)=O + hydrogen atom, [H]", "bond_dissociation_enthalpy_ev": 4.095}
{"bond": "C-H", "radicals_formed": "CS[CH]N=CC(N)=O + hydrogen atom, [H]", "bond_dissociation_enthalpy_ev": 3.375}
{"bond": "C-H", "radicals_formed": "CSCN=[C]C(N)=O + hydrogen atom, [H]", "bond_dissociation_enthalpy_ev": 4.407}
{"bond": "N-H", "radicals_formed": "CSCN=CC([NH])=O + hydrogen atom, [H]", "bond_dissociation_enthalpy_ev": 5.050}

### CSCN=COc1ccccc1

{"bond": "C-S", "radicals_formed": "methyl radical, [CH3] + [S]CN=COc1ccccc1", "bond_dissociation_enthalpy_ev": 3.240}
{"bond": "C-S", "radicals_formed": "C[S] + [CH2]N=COc1ccccc1", "bond_dissociation_enthalpy_ev": 2.767}
{"bond": "C-N", "radicals_formed": "[CH2]SC + [N]=COc1ccccc1", "bond_dissociation_enthalpy_ev": 3.225}
{"bond": "C-O", "radicals_formed": "[CH]=NCSC + phenoxy radical, [O]c1ccccc1", "bond_dissociation_enthalpy_ev": 3.248}
{"bond": "C-O", "radicals_formed": "CSCN=C[O] + phenyl radical, [c]1ccccc1", "bond_dissociation_enthalpy_ev": 3.768}
{"bond": "C-H", "radicals_formed": "[CH2]SCN=COc1ccccc1 + hydrogen atom, [H]", "bond_dissociation_enthalpy_ev": 4.102}
{"bond": "C-H", "radicals_formed": "CS[CH]N=COc1ccccc1 + hydrogen atom, [H]", "bond_dissociation_enthalpy_ev": 3.643}
{"bond": "C-H", "radicals_formed": "CSCN=[C]Oc1ccccc1 + hydrogen atom, [H]", "bond_dissociation_enthalpy_ev": 4.410}
{"bond": "C-H", "radicals_formed": "CSCN=COc1[c]cccc1 + hydrogen atom, [H]", "bond_dissociation_enthalpy_ev": 4.898}
{"bond": "C-H", "radicals_formed": "CSCN=COc1c[c]ccc1 + hydrogen atom, [H]", "bond_dissociation_enthalpy_ev": 4.891}
{"bond": "C-H", "radicals_formed": "CSCN=COc1cc[c]cc1 + hydrogen atom, [H]", "bond_dissociation_enthalpy_ev": 4.915}

### CSCN=CS(C)(=O)=O

{"bond": "C-S", "radicals_formed": "methyl radical, [CH3] + CS(=O)(=O)C=NC[S]", "bond_dissociation_enthalpy_ev": 3.244}
{"bond": "C-S", "radicals_formed": "C[S] + [CH2]N=CS(C)(=O)=O", "bond_dissociation_enthalpy_ev": 2.685}
{"bond": "C-N", "radicals_formed": "[CH2]SC + CS(=O)(=O)C=[N]", "bond_dissociation_enthalpy_ev": 2.993}
{"bond": "C-S", "radicals_formed": "[CH]=NCSC + C[S](=O)=O", "bond_dissociation_enthalpy_ev": 2.936}
{"bond": "C-S", "radicals_formed": "CSCN=C[S](=O)=O + methyl radical, [CH3]", "bond_dissociation_enthalpy_ev": 3.158}
{"bond": "C-H", "radicals_formed": "[CH2]SCN=CS(C)(=O)=O + hydrogen atom, [H]", "bond_dissociation_enthalpy_ev": 4.110}
{"bond": "C-H", "radicals_formed": "CS[CH]N=CS(C)(=O)=O + hydrogen atom, [H]", "bond_dissociation_enthalpy_ev": 3.492}
{"bond": "C-H", "radicals_formed": "CSCN=[C]S(C)(=O)=O + hydrogen atom, [H]", "bond_dissociation_enthalpy_ev": 4.255}
{"bond": "C-H", "radicals_formed": "[CH2]S(=O)(=O)C=NCSC + hydrogen atom, [H]", "bond_dissociation_enthalpy_ev": 4.571}

### C[Si](C)(C)C=NCc1ccc(Cl)cc1

{"bond": "C-Si", "radicals_formed": "methyl radical, [CH3] + C[Si](C)C=NCc1ccc(Cl)cc1", "bond_dissociation_enthalpy_ev": 3.942}
{"bond": "C-Si", "radicals_formed": "C[Si](C)C + [CH]=NCc1ccc(Cl)cc1", "bond_dissociation_enthalpy_ev": 3.780}
{"bond": "C-N", "radicals_formed": "C[Si](C)(C)C=[N] + [CH2]c1ccc(Cl)cc1", "bond_dissociation_enthalpy_ev": 2.403}
{"bond": "C-C", "radicals_formed": "[CH2]N=C[Si](C)(C)C + Clc1cc[c]cc1", "bond_dissociation_enthalpy_ev": 3.897}
{"bond": "C-Cl", "radicals_formed": "C[Si](C)(C)C=NCc1cc[c]cc1 + chlorine atom, [Cl]", "bond_dissociation_enthalpy_ev": 4.211}
{"bond": "C-H", "radicals_formed": "[CH2][Si](C)(C)C=NCc1ccc(Cl)cc1 + hydrogen atom, [H]", "bond_dissociation_enthalpy_ev": 4.409}
{"bond": "C-H", "radicals_formed": "C[Si](C)(C)[C]=NCc1ccc(Cl)cc1 + hydrogen atom, [H]", "bond_dissociation_enthalpy_ev": 3.859}
{"bond": "C-H", "radicals_formed": "C[Si](C)(C)C=N[CH]c1ccc(Cl)cc1 + hydrogen atom, [H]", "bond_dissociation_enthalpy_ev": 3.287}
{"bond": "C-H", "radicals_formed": "C[Si](C)(C)C=NCc1[c]cc(Cl)cc1 + hydrogen atom, [H]", "bond_dissociation_enthalpy_ev": 4.925}
{"bond": "C-H", "radicals_formed": "C[Si](C)(C)C=NCc1c[c]c(Cl)cc1 + hydrogen atom, [H]", "bond_dissociation_enthalpy_ev": 4.952}